## Isomers, computed (isolated molecules, 298.15 K, ±0.011 eV)

### C10H14O2

| isomer | ΔH relative to the lowest isomer listed (eV) |
| --- | --- |
| C#C[C@H]1C[C@H](C(C)(C)C)C(=O)O1 | 0.000 |
| C#C[C@H]1C[C@@H](C(C)(C)C)C(=O)O1 | 0.014 |

### C15H28N2O4S

| isomer | ΔH relative to the lowest isomer listed (eV) |
| --- | --- |
| COC(=O)[C@H]1C[C@H]2CCCCC[C@H]2C[C@@H](N)[C@]1(N)S(C)(=O)=O | 0.000 |
| COC(=O)[C@H]1C[C@H]2CCCCC[C@@H]2C[C@@H](N)[C@]1(N)S(C)(=O)=O | 0.114 |
| COC(=O)[C@H]1C[C@H]2CCCCC[C@H]2C[C@H](N)[C@@]1(N)S(C)(=O)=O | 0.161 |
| COC(=O)[C@H]1C[C@H]2CCCCC[C@@H]2C[C@H](N)[C@]1(N)S(C)(=O)=O | 0.178 |

### C12H22O3S

| isomer | ΔH relative to the lowest isomer listed (eV) |
| --- | --- |
| CO[C@]12CCCCC[C@@]1(S(C)(=O)=O)CCC2 | 0.000 |
| CO[C@]12CCCCC[C@]1(S(C)(=O)=O)CCC2 | 0.077 |

### C11H16O2

| isomer | ΔH relative to the lowest isomer listed (eV) |
| --- | --- |
| CC(C)(C)/C=C(\O)Cc1ccco1 | 0.000 |
| CC(C)(C)/C=C(/O)Cc1ccco1 | 0.140 |